## Tautomers, computed (isolated molecules, 298.15 K, ±0.4 kcal/mol)

{"tautomer_a": "Cc1nc(C=O)co1", "tautomer_b": "C=C1NC(C=O)=CO1", "delta_h_a_to_b_kcal_per_mol": 22.9, "delta_g_a_to_b_kcal_per_mol": 23.2, "b_at_equilibrium": "<1"}